Reaction thermochemistry, calculated (isolated molecules, 298.15 K, ±4 kJ/mol)

reaction	type	reaction enthalpy (kJ/mol)
COc1cc(C#N)cc(C(C)C)c1 + O[N+](=O)[O-] (nitric acid) ⇌ COc1cc(C#N)c([N+](=O)[O-])c(C(C)C)c1 + O (water)	nitration of the aromatic ring with nitric acid	-92
COc1cc(C#N)cc(C(C)C)c1 + ClCl (chlorine) ⇌ COc1cc(C#N)cc(C(C)CCl)c1 + Cl (hydrogen chloride)	chlorination of a saturated carbon	-118
COc1cc(C#N)cc(C(C)C)c1 + O (water) ⇌ COc1cc(C(N)=O)cc(C(C)C)c1	addition of water to the C≡N bond	-71
COc1cc(C#N)cc(C(C)C)c1 + ClCl (chlorine) ⇌ COc1cc(C(C)C)cc(C#N)c1Cl + Cl (hydrogen chloride)	chlorination of the aromatic ring	-106
COc1cc(C(C)=O)cc(S(C)(=O)=O)c1 + ClCl (chlorine) ⇌ CC(=O)c1cc(OCCl)cc(S(C)(=O)=O)c1 + Cl (hydrogen chloride)	chlorination of a saturated carbon	-123
COc1cc(C(C)=O)cc(S(C)(=O)=O)c1 + ClCl (chlorine) ⇌ COc1cc(C(C)=O)c(Cl)c(S(C)(=O)=O)c1 + Cl (hydrogen chloride)	chlorination of the aromatic ring	-85
COc1cc(C(C)=O)cc(S(C)(=O)=O)c1 + O[N+](=O)[O-] (nitric acid) ⇌ COc1cc(S(C)(=O)=O)cc(C(C)=O)c1[N+](=O)[O-] + O (water)	nitration of the aromatic ring with nitric acid	-80
COc1cc(C(C)=O)cc(S(C)(=O)=O)c1 + CO (methanol) ⇌ COc1cc(C(C)(O)OC)cc(S(C)(=O)=O)c1	addition of methanol to the carbonyl group	-32